**Calculated electron affinities of radicals (isolated molecules, 298.15 K, ±0.4 kcal/mol)**

{"radical": "[C-]#[N+]CC[NH]", "anion": "[C-]#[N+]CC[NH-]", "electron_affinity_kcal_per_mol": 31.5}